# Geometry, calculated (gas phase, Å, at the energy minimum)

## C1NC[C@@H]2CCS[C@H]2CN1, C7H14N2S

Rotational constants (GHz): 2.023, 0.917, 0.683

24
C1NC[C@@H]2CCS[C@H]2CN1 C7H14N2S
N -2.101 -0.686 -1.134
C 1.668 0.835 1.105
C 1.024 -1.249 -0.168
H -1.485 1.302 -1.081
N -0.115 -2.013 -0.666
H 0.721 0.785 -0.800
H -2.599 -1.338 -0.541
H 1.537 2.618 2.360
H -0.393 -0.655 -2.290
C -1.805 0.523 -0.383
H -1.315 -2.155 -2.343
C -0.729 0.408 0.704
C 0.677 0.207 0.130
H 0.192 -2.920 -0.985
H 1.360 -1.726 0.756
C -0.950 -1.373 -1.678
H -2.737 0.868 0.064
H -0.977 -0.402 1.392
H 1.874 -1.256 -0.863
H 2.673 0.891 0.683
S -0.666 1.974 1.657
H 1.308 2.919 0.630
C 1.124 2.213 1.439
H 1.713 0.228 2.012

## C1NC[C@@H]2CCSC[C@@H]2N1, C7H14N2S

Rotational constants (GHz): 2.363, 0.841, 0.702

24
C1NC[C@@H]2CCSC[C@@H]2N1 C7H14N2S
H 2.433 -0.970 0.513
H -2.853 0.750 0.534
C 1.729 -0.171 0.745
H 1.451 2.981 -0.266
H -0.811 2.460 -0.083
C -0.683 0.539 0.600
H 1.828 0.045 1.813
C 1.168 2.083 0.281
C 0.298 -0.637 0.470
H 0.967 -1.934 -1.129
H -0.924 -3.184 -0.489
H 0.041 -1.364 1.246
H 2.153 0.854 -0.962
N -0.166 1.681 -0.154
N 2.132 1.038 0.034
H 1.205 2.305 1.357
C 0.103 -1.313 -0.883
H -0.785 0.773 1.671
H 0.027 -0.550 -1.659
H -1.527 -2.326 -1.907
H -2.085 0.486 -1.029
C -2.064 0.199 0.023
C -1.151 -2.197 -0.893
S -2.484 -1.547 0.166

## C1NC[C@@H]2CS[C@@H]3COCC[C@H]3[C@@H]2N1, C10H18N2OS

Rotational constants (GHz): 1.100, 0.470, 0.360

32
C1NC[C@@H]2CS[C@@H]3COCC[C@H]3[C@@H]2N1 C10H18N2OS
H -0.547 1.010 2.497
O 1.061 3.123 1.067
H 0.984 0.142 2.518
H -0.326 3.922 -0.155
C -0.213 0.032 -2.172
H -1.663 1.538 0.178
C 0.442 0.955 2.034
H -0.620 -0.142 -3.168
H -1.548 -2.301 -2.568
C -1.167 -2.254 -1.548
C 0.578 -2.998 -0.104
H 0.705 -2.831 -2.125
H -0.152 -3.419 0.591
H -1.932 -2.691 -0.899
C 0.275 0.675 0.548
S -0.409 1.816 -1.853
C -0.958 -0.793 -1.129
C -0.239 -0.730 0.236
H 0.848 -0.221 -2.196
H -0.962 3.340 1.390
H 0.855 2.810 3.098
C -0.617 1.760 -0.048
H 1.483 -3.600 -0.052
C 1.198 2.278 2.204
C -0.260 3.119 0.577
H -0.964 -1.028 1.003
H 1.256 0.784 0.074
N 0.012 -3.103 -1.438
H -1.952 -0.351 -1.017
N 0.892 -1.652 0.349
H 2.267 2.100 2.298
H 1.671 -1.291 -0.191